**Electron affinities of radicals, computed (isolated molecules, 298.15 K, ±0.5 kcal/mol)**

radical	anion	electron affinity (kcal/mol)
CN(C)C1C=C1[NH]	CN(C)C1C=C1[NH-]	40.6
CS(=O)(=O)[CH]Bc1ccc(C#N)cc1	CS(=O)(=O)[CH-]Bc1ccc(C#N)cc1	86.6